## Enthalpies of isomers, computed (isolated molecules, 298.15 K, from a machine-learned potential, ±0.2 kcal/mol)

### C10H18F2N2O

isomer: relative enthalpy (kcal/mol)
OC[C@@H]1CC[C@@H](C(F)F)[C@@H]2CNCN[C@H]12: 6.7
OC[C@@H]1CC[C@@H](C(F)F)[C@H]2CNCN[C@H]12: 5.5
OC[C@@H]1CC[C@@H](C(F)F)[C@H]2CNCN[C@@H]12: 0.7
OC[C@@H]1CC[C@@H](C(F)F)[C@@H]2CNCN[C@@H]12: 0.0

### C8H10FNO

CC(=O)N[C@H]1C=C[C@H](F)C=C1: 0.3
CC(=O)N[C@H]1C=C[C@@H](F)C=C1: 0.0

### C13H25NOS

CS[C@@H]1CC[C@H](C(C)(C)C)C[C@H]1NC(C)=O: 2.4
CS[C@@H]1CC[C@@H](C(C)(C)C)C[C@@H]1NC(C)=O: 0.5
CS[C@@H]1CC[C@H](C(C)(C)C)C[C@@H]1NC(C)=O: 0.1
CS[C@@H]1CC[C@@H](C(C)(C)C)C[C@H]1NC(C)=O: 0.0

### C11H21N

C=C(C)[C@H]1CC[C@@H](N(C)C)CC1: 1.6
C=C(C)[C@H]1CC[C@H](N(C)C)CC1: 0.0

### C12H20OS2

C1CC[C@@H]2C[C@H]3SCC[C@@H]3O[C@H]2CSC1: 5.8
C1CC[C@@H]2C[C@@H]3SCC[C@@H]3O[C@@H]2CSC1: 2.4
C1CC[C@@H]2C[C@H]3SCC[C@@H]3O[C@@H]2CSC1: 0.5
C1CC[C@@H]2C[C@@H]3SCC[C@H]3O[C@H]2CSC1: 0.0

### C15H28N2O3Si

C[Si](C)(C)[C@@H]1NC[C@@H](O)[C@H]2CC[C@]3(C(N)=O)COCC[C@]213: 36.2
C[Si](C)(C)[C@@H]1NC[C@@H](O)[C@H]2CC[C@@]3(C(N)=O)COCC[C@]213: 8.5
C[Si](C)(C)[C@@H]1NC[C@H](O)[C@@H]2CC[C@]3(C(N)=O)COCC[C@]123: 4.7
C[Si](C)(C)[C@@H]1NC[C@@H](O)[C@H]2CC[C@]3(C(N)=O)COCC[C@@]213: 0.0